Isomers (calculated, gas phase, 298.15 K, from a machine-learned potential, ±2 kJ/mol)

**C8H18O2SSi**

isomer: enthalpy above the lowest of these (kJ/mol)
- C[C@H](CS)OC(=O)C[Si](C)(C)C: 0
- CSC[C@H](OC(C)=O)[Si](C)(C)C: 37
- C[Si](C)(C)CC(=O)SCCCO: 38
- C[Si](C)(C)CSC(=O)CCCO: 42
- COCCSC(=O)C[Si](C)(C)C: 80
- C[Si](C)(C)[C@H]1CC[C@@H]1S(C)(=O)=O: 146
- C[S@](=O)C[C@H](CC=O)[Si](C)(C)C: 155

**C12H11F3O2**

- O=C1OC[C@H](Cc2ccccc2)[C@H]1C(F)(F)F: 0
- O=C1OC[C@H](Cc2ccccc2)[C@@H]1C(F)(F)F: 6

**C6H7NO3**

- N#C[C@H]1C[C@H](C(=O)O)CO1: 0
- COC(=O)CC(=O)CC#N: 4
- C#C[C@H](NC(C)=O)C(=O)O: 69
- C=C[C@H](CC(=O)O)OC#N: 85
- CC(=O)c1cc(CO)no1: 142

**C5H8F2O4S**

- CS(=O)(=O)CC(=O)OCC(F)F: 0
- CS(=O)(=O)COC(=O)CC(F)F: 3
- O[C@H]1[C@@H](C(F)F)OCSC1(O)O: 14